Cube of single atoms of F and Li, Li7F11, calculated:

Start (Å):
Li (1.91, -0.03, -0.05); Li (4.00, -0.01, 0.03); F (4.17, 1.82, 0.08); F (4.08, 3.74, -0.02); Li (2.63, 4.21, 0.03); F (0.58, 4.32, 0.02); F (-0.07, 2.95, 0.04); F (0.05, 0.01, 3.15); Li (2.85, -0.00, 4.13); F (4.19, 0.71, 4.13); F (4.16, 2.60, 4.09); F (3.76, 4.21, 4.14); F (1.67, 4.19, 4.10); F (0.13, 4.02, 4.07); F (0.10, 2.02, 4.09); Li (4.20, 0.06, 2.02); Li (4.30, 4.16, 2.07); Li (0.04, 4.30, 2.24)

Relaxed: Li7F11
Energy released: 2347 kJ/mol, ±2%

Relaxed positions (Å):
Li (1.04, 0.64, 0.82); Li (3.27, 0.38, -0.62); F (3.90, 1.66, 0.40); F (2.55, 4.29, 1.65); Li (2.87, 3.12, 0.39); F (1.11, 2.50, 0.27); F (-0.41, 2.07, 1.34); F (1.76, -0.30, -0.46); Li (1.90, 1.65, 3.80); F (5.09, 0.89, 3.50); F (3.65, 2.31, 3.64); F (3.22, 6.29, 5.25); F (2.25, 5.32, 4.93); F (1.16, 3.25, 3.67); F (2.00, 0.63, 2.37); Li (3.71, 1.18, 2.15); Li (2.84, 3.90, 3.35); Li (0.86, 3.50, 1.91)

Heated to 2200 K, 1.5 ps at each temperature: Li7F7, F2 and 2 F

---

Cube of single atoms of S, S19:

Start (Å):
S (-0.06, 0.06, 0.08); S (1.91, 0.03, -0.07); S (3.80, -0.04, 0.02); S (4.05, 1.74, 0.06); S (3.97, 3.47, -0.04); S (2.65, 3.92, -0.10); S (0.59, 4.06, 0.02); S (-0.01, 2.75, 0.03); S (-0.05, -0.00, 2.93); S (2.79, -0.03, 4.03); S (4.04, 0.71, 4.09); S (3.97, 2.51, 4.09); S (3.58, 4.00, 3.95); S (1.74, 3.91, 3.97); S (-0.05, 3.82, 3.98); S (-0.03, 1.88, 3.95); S (3.93, -0.01, 1.98); S (4.04, 4.07, 2.06); S (0.06, 4.06, 2.03)

Relaxed: S14 and S5
Energy released: 5648 kJ/mol, ±2%

Relaxed positions (Å):
S 1.96 -1.04 -0.90
S 3.81 -1.26 -1.32
S 4.99 -0.23 0.20
S 0.70 2.26 -0.32
S 1.97 2.43 -1.90
S 2.66 4.46 -1.66
S 1.62 5.04 -0.02
S -0.18 4.12 -0.41
S -0.90 2.59 5.33
S 2.61 -0.31 2.40
S 3.53 -0.09 4.25
S 2.41 1.22 5.24
S 3.54 3.15 4.82
S 2.65 3.73 2.96
S 0.85 4.58 3.39
S 0.33 3.53 6.46
S 3.62 0.92 1.09
S 5.27 2.62 4.20
S -0.55 3.16 3.25

Heated to 2200 K, 1.5 ps at each temperature: S9, S5, S3 and S2

---

Pair of linked rings of single atoms of Cl and Na, Na12Cl12:

Start (Å):
Na 4.76 0.11 0.10
Na 3.93 2.26 0.01
Na 2.29 3.81 -0.04
Na 0.13 4.51 0.12
Na -2.34 4.15 -0.03
Na -3.95 2.40 -0.04
Na -4.40 0.03 -0.08
Na -4.03 -2.25 -0.03
Na -2.38 -4.07 0.15
Na 0.08 -4.60 -0.00
Na 2.23 -3.97 -0.10
Na 3.90 -2.35 0.03
Cl 9.54 -0.09 0.07
Cl 8.70 -0.05 2.21
Cl 7.01 0.11 3.91
Cl 4.80 0.06 4.49
Cl 2.38 0.08 4.11
Cl 0.78 0.04 2.19
Cl 0.46 0.04 -0.06
Cl 0.84 -0.01 -2.33
Cl 2.51 0.05 -4.08
Cl 4.76 0.04 -4.41
Cl 6.96 -0.05 -3.77
Cl 8.63 0.01 -2.19

Relaxed: Na12Cl12
Energy released: 39.3 eV, ±2%

Heated to 2200 K, 1.5 ps at each temperature: Na12Cl10 and Cl2

---

Spring of single atoms of H and O, H12O13:

Start (Å):
O 1.38 -0.05 -0.03
H 1.03 0.80 0.15
O 0.33 1.21 0.25
H -0.51 1.25 0.62
O -1.06 0.69 0.65
H -1.27 -0.08 0.94
O -0.92 -0.83 0.92
H -0.15 -1.32 1.13
O 0.43 -1.17 1.38
H 1.06 -0.52 1.53
O 1.32 0.31 1.74
H 0.93 1.04 2.01
O 0.02 1.19 2.09
H -0.58 1.04 2.24
O -1.13 0.50 2.42
H -1.25 -0.40 2.64
O -0.65 -1.02 2.79
H 0.03 -1.27 2.93
O 0.81 -1.13 3.03
H 1.18 -0.42 3.32
O 1.18 0.34 3.45
H 0.71 1.05 3.62
O -0.01 1.17 3.79
H -0.90 1.00 3.97
O -1.15 0.32 4.13

Relaxed: 4 H2O2, 2 HO2 and H2O (water)
Energy released: 3252 kcal/mol, ±2%

Relaxed positions (Å):
O (1.23, 0.07, -0.63); H (1.75, -0.02, -1.44); O (1.26, 1.37, -0.35); H (-0.82, 1.68, 0.61); O (-1.65, 1.22, 0.68); H (-1.44, 0.29, 0.48); O (-1.23, -1.62, 0.81); H (-0.27, -1.78, 0.91); O (1.34, -1.98, 1.82); H (1.76, -1.10, 1.78); O (2.23, 0.58, 2.35); H (1.64, 1.32, 2.11); O (0.61, 2.83, 2.56); H (-2.27, 0.90, 2.24); O (-2.55, 0.41, 3.04); H (-2.12, -1.22, 2.45); O (-1.67, -2.04, 2.14); H (-0.10, -2.01, 3.04); O (0.86, -1.94, 3.20); H (1.46, -0.34, 3.80); O (1.97, 0.49, 3.78); H (1.16, 1.99, 4.09); O (0.69, 2.84, 3.89); H (-1.66, 1.22, 4.48); O (-1.37, 0.54, 3.87)

---

Tree of single atoms of C and O, C5O7:

Start (Å):
C 0.11 -0.09 -0.04
O -0.04 1.42 0.06
O 0.00 2.90 -0.09
O 0.03 4.33 0.06
C 0.04 5.72 -0.07
O 0.13 7.09 0.02
O -2.94 3.02 -0.10
C -1.59 2.56 -0.03
C 1.53 2.58 0.06
O 2.95 3.04 0.02
C -2.07 5.63 0.01
O 2.03 5.61 0.00

Relaxed: 2 CO2 (carbon dioxide), 2 CO, C and O
Energy released: 28.0 eV, ±2%

Heated to 2200 K, 1.5 ps at each temperature: 2 CO2 and 3 CO

---

Wheel of single atoms of Si, Si27:

Start (Å):
Si 5.91 -0.08 -0.02
Si 5.55 2.03 0.02
Si 4.42 3.79 -0.09
Si 3.03 5.17 -0.04
Si 0.94 5.79 -0.12
Si -0.96 5.70 0.06
Si -3.01 5.22 -0.07
Si -4.40 3.69 0.02
Si -5.44 2.03 -0.03
Si -5.98 0.02 0.03
Si -5.41 -1.89 -0.05
Si -4.52 -3.76 -0.03
Si -2.97 -5.27 -0.11
Si -0.88 -5.75 0.01
Si 0.93 -5.75 0.03
Si 3.01 -5.22 -0.05
Si 4.41 -3.58 0.02
Si 5.52 -2.06 0.02
Si -4.03 -0.00 -0.05
Si -2.04 -0.01 0.02
Si 0.06 -0.00 0.09
Si 1.94 -0.01 0.01
Si 4.03 0.05 -0.08
Si 0.09 -4.02 0.02
Si -0.01 -1.95 0.04
Si 0.07 2.02 -0.06
Si -0.05 3.93 0.08

Relaxed: Si27
Energy released: 3921 kJ/mol, ±2%